Electron affinities of radicals, calculated (gas phase, 298.15 K, machine-learned potential, ±2 kJ/mol)

radical: anion; electron affinity (kJ/mol)
- [CH2]C(=O)OCCCCC: [CH2-]C(=O)OCCCCC; 168.2
- CC#C[CH]C(=O)C(C)=O: CC#C[CH-]C(=O)C(C)=O; 224.5
- [CH2]C(=O)C(=O)CC#CC: [CH2-]C(=O)C(=O)CC#CC; 235.9
- CCCC=CC(=O)[CH]O: CCCC=CC(=O)[CH-]O; 159.0
- CCCC=CC(=O)C[O]: CCCC=CC(=O)C[O-]; 223.5
- CS[C]1CC(S)OC1=O: CS[C-]1CC(S)OC1=O; 201.7
- CSC1CC([S])OC1=O: CSC1CC([S-])OC1=O; 272.1
- [N-]=[N+]=NC=CCC[O]: [N-]=[N+]=NC=CCC[O-]; 211.6